Reaction thermochemistry, calculated (gas phase, 298.15 K, machine-learned potential, ±3 kJ/mol):

reaction	type	heat of reaction (kJ/mol)	Gibbs energy of reaction (kJ/mol)
CCC1(C)CCCC1 + C (methane) -> CC (ethane) + CC1(C)CCCC1	exchange of groups with methane	8	4
CCC1(C)CCCC1 + ClCl (chlorine) -> CC(Cl)C1(C)CCCC1 + Cl (hydrogen chloride)	chlorination of a saturated carbon	-135	-131
CCC1(CC)SC1Cl + ClCl (chlorine) -> CCC1(C(C)Cl)SC1Cl + Cl (hydrogen chloride)	chlorination of a saturated carbon	-121	-118
CCC1(CC)SC1Cl + OO (hydrogen peroxide) -> CCC1(CC)C(Cl)S1=O + O (water)	oxidation of the sulfur atom with hydrogen peroxide	-203	-199
CCC1(COC)CNC1 + ClCl (chlorine) -> CCC1(COC)CNC1Cl + Cl (hydrogen chloride)	chlorination of a saturated carbon	-144	-142
CCC1(COC)CNC1 + C (methane) -> CC (ethane) + COCC1(C)CNC1	exchange of groups with methane	10	7
CCC1(Cl)CCC1 + [H][H] (hydrogen) -> CCC(C)(Cl)CC	opening of the four-membered ring with hydrogen	-144	-112
CCC1(Cl)CCC1 + ClCl (chlorine) -> CCC1(Cl)CCC1Cl + Cl (hydrogen chloride)	chlorination of a saturated carbon	-130	-127